Bond strengths, computed (isolated molecules, 298.15 K, ±0.5 kcal/mol):

O=C(CF)CS:

| bond | radicals formed | bond dissociation enthalpy (kcal/mol) |
| --- | --- | --- |
| C-S | [CH2]C(=O)CF + sulfanyl radical ([SH]) | 67.0 |
| C-C | O=[C]CF + [CH2]S | 78.1 |
| C-H | O=C([CH]S)CF + hydrogen atom ([H]) | 80.3 |
| C-C | O=[C]CS + [CH2]F | 83.2 |
| S-H | O=C(CF)C[S] + hydrogen atom ([H]) | 87.7 |
| C-H | O=C([CH]F)CS + hydrogen atom ([H]) | 91.0 |
| C-F | [CH2]C(=O)CS + fluorine atom ([F]) | 103.8 |

CSCOC(=O)C(O)[N+](=O)[O-]:

| bond | radicals formed | bond dissociation enthalpy (kcal/mol) |
| --- | --- | --- |
| C-N | CSCOC(=O)[CH]O + O=[N+][O-] | 44.4 |
| C-S | C[S] + [CH2]OC(=O)C(O)[N+](=O)[O-] | 74.3 |
| C-S | methyl radical ([CH3]) + O=C(OC[S])C(O)[N+](=O)[O-] | 75.4 |
| C-C | CSCO[C]=O + O=[N+]([O-])[CH]O | 77.1 |
| C-O | [CH2]SC + [O]C(=O)C(O)[N+](=O)[O-] | 87.1 |
| C-H | CSCOC(=O)[C](O)[N+](=O)[O-] + hydrogen atom ([H]) | 91.2 |
| C-H | CS[CH]OC(=O)C(O)[N+](=O)[O-] + hydrogen atom ([H]) | 95.8 |
| C-H | [CH2]SCOC(=O)C(O)[N+](=O)[O-] + hydrogen atom ([H]) | 96.1 |
| C-O | CSCOC(=O)[CH][N+](=O)[O-] + hydroxyl radical ([OH]) | 98.1 |
| C-O | CSC[O] + O=[C]C(O)[N+](=O)[O-] | 100.5 |
| O-H | CSCOC(=O)C([O])[N+](=O)[O-] + hydrogen atom ([H]) | 112.4 |

O=[N+]([O-])CC=NCS:

| bond | radicals formed | bond dissociation enthalpy (kcal/mol) |
| --- | --- | --- |
| C-N | O=[N+][O-] + [CH2]C=NCS | 46.9 |
| C-S | [CH2]N=CC[N+](=O)[O-] + sulfanyl radical ([SH]) | 61.7 |
| C-N | [N]=CC[N+](=O)[O-] + [CH2]S | 70.3 |
| C-H | O=[N+]([O-])CC=N[CH]S + hydrogen atom ([H]) | 81.0 |
| S-H | O=[N+]([O-])CC=NC[S] + hydrogen atom ([H]) | 87.6 |
| C-H | O=[N+]([O-])[CH]C=NCS + hydrogen atom ([H]) | 88.1 |
| C-C | [CH2][N+](=O)[O-] + [CH]=NCS | 88.6 |
| C-H | O=[N+]([O-])C[C]=NCS + hydrogen atom ([H]) | 99.5 |

C=CC1CC(C(N)=O)CCC1=O:

| bond | radicals formed | bond dissociation enthalpy (kcal/mol) |
| --- | --- | --- |
| C-H | C=C[C]1CC(C(N)=O)CCC1=O + hydrogen atom ([H]) | 78.3 |
| C-C | C=CC1C[CH]CCC1=O + N[C]=O | 85.8 |
| C-H | C=CC1CC(C(N)=O)C[CH]C1=O + hydrogen atom ([H]) | 91.2 |
| C-H | C=CC1C[C](C(N)=O)CCC1=O + hydrogen atom ([H]) | 92.6 |
| C-C | vinyl radical ([CH]=C) + NC(=O)C1C[CH]C(=O)CC1 | 93.0 |
| C-H | C=CC1[CH]C(C(N)=O)CCC1=O + hydrogen atom ([H]) | 97.9 |
| C-H | C=CC1CC(C(N)=O)[CH]CC1=O + hydrogen atom ([H]) | 98.0 |
| C-N | C=CC1CC([C]=O)CCC1=O + amino radical ([NH2]) | 98.4 |
| C-H | C=[C]C1CC(C(N)=O)CCC1=O + hydrogen atom ([H]) | 109.5 |
| C-H | [CH]=CC1CC(C(N)=O)CCC1=O + hydrogen atom ([H]) | 110.9 |
| N-H | C=CC1CC(C([NH])=O)CCC1=O + hydrogen atom ([H]) | 112.0 |